Calculated isomers of C10H12O4 (gas phase, 298.15 K, from a machine-learned potential, ±0.2 kcal/mol)

| isomer | enthalpy above the lowest of these (kcal/mol) |
| --- | --- |
| COc1ccc([C@@H](O)[C@@H](O)C=O)cc1 | 0.0 |
| COc1ccc([C@@H](O)[C@H](O)C=O)cc1 | 0.3 |